## Conformers (calculated, gas phase, atoms numbered as in the SMILES, hydrogens last, ±0.1 kcal/mol)

### CC#CCC(=S)OCN

conformer: shape | ΔE (kcal/mol)
1: C3-C4-C5-S6 -111°; C4-C5-O7-C8 -177°; C5-O7-C8-N9 75°; O7-C8-N9-H17 -67° | 0.00
2: C3-C4-C5-S6 -111°; C4-C5-O7-C8 -177°; C5-O7-C8-N9 -76°; O7-C8-N9-H17 -58° | 0.18
3: C3-C4-C5-S6 -117°; C4-C5-O7-C8 -178°; C5-O7-C8-N9 177°; O7-C8-N9-H17 -61° | 1.19
4: C3-C4-C5-S6 118°; C4-C5-O7-C8 -180°; C5-O7-C8-N9 75°; O7-C8-N9-H17 130° | 3.13
5: C3-C4-C5-S6 112°; C4-C5-O7-C8 178°; C5-O7-C8-N9 -74°; O7-C8-N9-H17 101° | 3.46

### NN1C[C@H](Br)CC1=O

conformer: shape; ΔE (kcal/mol)
1: H9-N1-N2-C3 109°; 0.00
2: H9-N1-N2-C3 -119°; 0.13